## Isomers of C14H21N5O4 (computed, gas phase, 298.15 K, ±0.04 eV)

| isomer | enthalpy above the lowest of these (eV) |
| --- | --- |
| O=C(CNO)Nc1cnc(CCO)cc1NC(=O)NC1CCC1 | 0.000 |
| CC(C)(C)[C@H]1C[C@@H](/C=N/O)C[C@@H]1C(=O)Nc1cnn(C(=O)O)n1 | 0.025 |
| NCN1CCC[C@H](C(=O)OCOc2nnc3c(n2)OCCC3)C1 | 0.093 |
| COC(=O)c1nnn([C@](C)(C#N)CCC[C@H]2CCO[C@H](O)C2)n1 | 0.476 |
| CO[C@H]1CO[C@@](C#N)(N(c2nnco2)C(C)(C)C)[C@H]1NC(C)=O | 0.624 |
| N#CN(C(=O)COCC1CCCCC1)c1noc(NCCO)n1 | 0.908 |
| N[C@H](C/C=N/C1CCCCC1)[C@@H](NC=O)c1cc([N+](=O)[O-])on1 | 3.182 |
| CN(C)c1cccc(C=O)c1NO[C@H](C[N+](=O)[O-])[C@@H]1NC[C@@H]1N | 4.843 |